**Computed conformers (isolated molecules, atoms numbered as in the SMILES, hydrogens last, ±0.004 eV)**

**CS(=O)(=O)/C=C\C=C/F**

conformer	shape	energy above the lowest (eV)
1	C1-S2-C5-C6 -99°; C5-C6-C7-C8 179°	0.000
2	C1-S2-C5-C6 -180°; C5-C6-C7-C8 180°	0.083
3	C1-S2-C5-C6 -106°; C5-C6-C7-C8 53°	0.223
4	C1-S2-C5-C6 -66°; C5-C6-C7-C8 -73°	0.343

16
CS(=O)(=O)/C=C\C=C/F conformer 1, 0.000 eV
C 0.083 2.493 0.028
S -1.169 1.247 -0.003
O -1.250 0.751 -1.346
O -2.333 1.779 0.640
C -0.525 0.009 1.063
C 0.105 -1.118 0.694
C 0.422 -1.566 -0.647
C 1.080 -2.703 -0.875
F 1.484 -3.502 0.121
H 0.995 2.091 -0.403
H 0.235 2.822 1.052
H -0.301 3.311 -0.578
H -0.706 0.230 2.106
H 0.419 -1.775 1.496
H 0.117 -0.983 -1.500
H 1.344 -3.086 -1.847

16
CS(=O)(=O)/C=C\C=C/F conformer 2, 0.083 eV
C -1.548 0.651 2.351
S -0.274 -0.063 1.360
O 0.980 0.504 1.767
O -0.433 -1.488 1.384
C -0.676 0.530 -0.248
C 0.048 0.219 -1.331
C 1.230 -0.618 -1.339
C 1.909 -0.892 -2.452
F 1.536 -0.407 -3.644
H -1.348 0.312 3.365
H -1.483 1.733 2.294
H -2.514 0.284 2.014
H -1.549 1.164 -0.307
H -0.269 0.624 -2.283
H 1.598 -1.049 -0.420
H 2.793 -1.506 -2.511

16
CS(=O)(=O)/C=C\C=C/F conformer 3, 0.223 eV
C 0.065 1.075 -1.938
S -1.072 0.078 -1.028
O -2.394 0.427 -1.458
O -0.632 -1.282 -1.087
C -0.944 0.686 0.621
C -0.340 0.097 1.659
C 0.499 -1.102 1.706
C 1.570 -1.346 0.963
F 1.998 -0.497 0.021
H 1.069 0.900 -1.568
H -0.028 0.752 -2.973
H -0.228 2.116 -1.841
H -1.536 1.579 0.769
H -0.510 0.563 2.624
H 0.286 -1.827 2.478
H 2.198 -2.219 1.051

16
CS(=O)(=O)/C=C\C=C/F conformer 4, 0.343 eV
C -0.434 1.990 0.286
S -0.576 0.578 1.339
O -1.709 -0.177 0.901
O -0.485 1.031 2.696
C 0.923 -0.309 1.033
C 1.267 -0.883 -0.122
C 0.465 -0.949 -1.354
C -0.598 -1.726 -1.531
F -1.052 -2.541 -0.586
H -0.430 1.661 -0.749
H 0.471 2.535 0.540
H -1.315 2.595 0.491
H 1.584 -0.305 1.888
H 2.256 -1.328 -0.169
H 0.797 -0.386 -2.216
H -1.164 -1.785 -2.448

**CS(=O)(=O)/C=C\C=C\F**

conformer	shape	energy above the lowest (eV)
1	C1-S2-C5-C6 100°; C5-C6-C7-C8 -180°	0.000
2	C1-S2-C5-C6 180°; C5-C6-C7-C8 -180°	0.093
3	C1-S2-C5-C6 -59°; C5-C6-C7-C8 -38°	0.158
4	C1-S2-C5-C6 -161°; C5-C6-C7-C8 -35°	0.214
5	C1-S2-C5-C6 -103°; C5-C6-C7-C8 -37°	0.217

16
CS(=O)(=O)/C=C\C=C\F conformer 1, 0.000 eV
C 1.206 0.685 2.082
S -0.179 -0.329 1.665
O 0.331 -1.566 1.147
O -1.073 -0.330 2.783
C -0.968 0.578 0.387
C -0.866 0.349 -0.932
C -0.083 -0.657 -1.618
C -0.124 -0.701 -2.949
F 0.577 -1.598 -3.640
H 1.864 0.759 1.221
H 0.849 1.662 2.396
H 1.705 0.182 2.907
H -1.599 1.368 0.768
H -1.446 1.007 -1.572
H 0.513 -1.363 -1.062
H -0.707 -0.046 -3.583

16
CS(=O)(=O)/C=C\C=C\F conformer 2, 0.093 eV
C 0.836 2.743 -0.369
S 0.231 1.295 0.438
O -1.127 1.536 0.832
O 1.186 0.906 1.434
C 0.249 0.111 -0.864
C -0.137 -1.159 -0.682
C -0.615 -1.732 0.559
C -0.960 -3.018 0.597
F -1.407 -3.591 1.714
H 0.857 3.513 0.398
H 0.154 3.023 -1.167
H 1.839 2.555 -0.742
H 0.595 0.472 -1.822
H -0.090 -1.822 -1.538
H -0.694 -1.126 1.450
H -0.916 -3.704 -0.238

16
CS(=O)(=O)/C=C\C=C\F conformer 3, 0.158 eV
C 1.358 -0.727 -1.165
S 1.337 -0.665 0.599
O 2.109 -1.766 1.090
O 1.674 0.675 0.995
C -0.333 -1.016 1.031
C -1.440 -0.349 0.672
C -1.623 0.856 -0.131
C -0.836 1.931 -0.117
F -1.157 2.993 -0.864
H 1.093 -1.731 -1.482
H 0.669 0.014 -1.561
H 2.380 -0.490 -1.453
H -0.400 -1.906 1.642
H -2.369 -0.794 1.010
H -2.529 0.913 -0.721
H 0.068 2.063 0.456

16
CS(=O)(=O)/C=C\C=C\F conformer 4, 0.214 eV
C -1.739 0.592 1.924
S -0.244 0.180 1.080
O 0.016 -1.212 1.292
O 0.754 1.145 1.454
C -0.697 0.463 -0.596
C -0.065 -0.020 -1.675
C 1.149 -0.821 -1.757
C 2.182 -0.689 -0.928
F 3.272 -1.442 -1.084
H -2.536 -0.062 1.581
H -1.533 0.416 2.977
H -1.974 1.639 1.755
H -1.563 1.100 -0.711
H -0.520 0.222 -2.628
H 1.238 -1.518 -2.578
H 2.261 0.006 -0.105

**CC(=O)O[C@H](C)CN**

conformer	shape	energy above the lowest (eV)
1	C1-C2-O4-C5 179°; C2-O4-C5-C6 -82°; O4-C5-C7-N8 -61°; C5-C7-N8-H18 57°	0.000
2	C1-C2-O4-C5 -180°; C2-O4-C5-C6 -81°; O4-C5-C7-N8 -63°; C5-C7-N8-H18 -177°	0.008
3	C1-C2-O4-C5 180°; C2-O4-C5-C6 -156°; O4-C5-C7-N8 -171°; C5-C7-N8-H18 76°	0.033
4	C1-C2-O4-C5 179°; C2-O4-C5-C6 -82°; O4-C5-C7-N8 -176°; C5-C7-N8-H18 57°	0.055
5	C1-C2-O4-C5 176°; C2-O4-C5-C6 -152°; O4-C5-C7-N8 -93°; C5-C7-N8-H18 49°; hydrogen bond N8-H···O3 2.18 Å	0.101

19
CC(=O)O[C@H](C)CN conformer 1, 0.000 eV
C 1.449 1.546 1.949
C 1.088 1.160 0.546
O 1.590 1.611 -0.452
O 0.115 0.231 0.541
C -0.339 -0.220 -0.755
C -1.351 0.756 -1.312
C -0.923 -1.603 -0.526
N -0.002 -2.601 -0.008
H 0.579 1.973 2.443
H 1.746 0.662 2.511
H 2.258 2.267 1.929
H 0.532 -0.280 -1.408
H -0.906 1.738 -1.445
H -2.204 0.838 -0.638
H -1.708 0.406 -2.280
H -1.760 -1.514 0.169
H -1.331 -1.959 -1.472
H 0.401 -2.271 0.859
H 0.766 -2.739 -0.652

19
CC(=O)O[C@H](C)CN conformer 2, 0.008 eV
C -1.316 -0.942 2.401
C -1.156 0.036 1.275
O -1.804 1.039 1.126
O -0.180 -0.359 0.435
C 0.083 0.507 -0.696
C -0.928 0.246 -1.789
C 1.497 0.188 -1.121
N 2.434 0.526 -0.057
H -1.572 -1.921 2.001
H -0.377 -1.040 2.941
H -2.097 -0.596 3.069
H 0.026 1.536 -0.345
H -1.935 0.454 -1.435
H -0.872 -0.791 -2.118
H -0.725 0.892 -2.643
H 1.535 -0.863 -1.432
H 1.729 0.799 -1.993
H 3.385 0.365 -0.358
H 2.271 -0.077 0.739

19
CC(=O)O[C@H](C)CN conformer 3, 0.033 eV
C -0.590 -0.334 3.027
C -0.328 0.365 1.726
O 0.013 1.515 1.612
O -0.531 -0.465 0.688
C -0.314 0.093 -0.627
C -1.139 -0.726 -1.588
C 1.174 0.058 -0.937
N 1.424 0.807 -2.166
H 0.034 -1.222 3.099
H -0.379 0.342 3.848
H -1.628 -0.656 3.065
H -0.648 1.131 -0.610
H -0.861 -1.777 -1.518
H -2.200 -0.631 -1.366
H -0.953 -0.380 -2.601
H 1.471 -0.980 -1.096
H 1.720 0.439 -0.071
H 1.380 1.801 -1.977
H 2.355 0.620 -2.509

19
CC(=O)O[C@H](C)CN conformer 4, 0.055 eV
C -1.025 2.139 2.063
C 0.013 1.325 1.349
O 1.204 1.441 1.484
O -0.565 0.433 0.524
C 0.326 -0.409 -0.239
C 0.802 0.341 -1.464
C -0.486 -1.655 -0.562
N 0.240 -2.709 -1.252
H -0.539 2.817 2.754
H -1.709 1.481 2.595
H -1.607 2.701 1.335
H 1.175 -0.668 0.396
H 1.476 -0.280 -2.052
H 1.344 1.238 -1.173
H -0.048 0.621 -2.085
H -1.344 -1.368 -1.173
H -0.881 -2.058 0.370
H 1.050 -2.998 -0.719
H 0.573 -2.393 -2.152

**C#CN([C@H]1CCCC[C@H]1NO)S(=O)(=O)c1ccnc(Cl)c1**

conformer	shape	energy above the lowest (eV)
1	C2-N3-C4-C5 -36°; C8-C9-N10-O11 -162°; C9-N10-O11-H34 -102°; C2-N3-S12-O13 -172°; N3-S12-C15-C16 -59°; N3 on C4 axial; N10 on C9 equatorial; hydrogen bond O11-H···O13 1.96 Å	0.000
2	C2-N3-C4-C5 -42°; C8-C9-N10-O11 -149°; C9-N10-O11-H34 -113°; C2-N3-S12-O13 -169°; N3-S12-C15-C16 95°; N3 on C4 equatorial; N10 on C9 axial	0.021
3	C2-N3-C4-C5 -17°; C8-C9-N10-O11 -158°; C9-N10-O11-H34 -104°; C2-N3-S12-O13 27°; N3-S12-C15-C16 -138°; N3 on C4 axial; N10 on C9 equatorial; hydrogen bond O11-H···O14 1.95 Å	0.034
4	C2-N3-C4-C5 -33°; C8-C9-N10-O11 -62°; C9-N10-O11-H34 -122°; C2-N3-S12-O13 -169°; N3-S12-C15-C16 -85°; N3 on C4 equatorial; N10 on C9 axial	0.091
5	C2-N3-C4-C5 -95°; C8-C9-N10-O11 -62°; C9-N10-O11-H34 -129°; C2-N3-S12-O13 162°; N3-S12-C15-C16 -99°; N3 on C4 axial; N10 on C9 equatorial	0.105